Electron affinities of radicals, computed (gas phase, 298.15 K, ±0.5 kcal/mol)

{"radical": "C=CC1CN([NH])CCO1", "anion": "C=CC1CN([NH-])CCO1", "electron_affinity_kcal_per_mol": 8.9}
{"radical": "C=CC1CN([O])CCO1", "anion": "C=CC1CN([O-])CCO1", "electron_affinity_kcal_per_mol": 19.0}
{"radical": "CC(=O)C1C[N]CCO1", "anion": "CC(=O)C1C[N-]CCO1", "electron_affinity_kcal_per_mol": 29.9}
{"radical": "C=CC1CN([S])CCO1", "anion": "C=CC1CN([S-])CCO1", "electron_affinity_kcal_per_mol": 35.3}
{"radical": "C=CN1CCOC([NH])C1", "anion": "C=CN1CCOC([NH-])C1", "electron_affinity_kcal_per_mol": 35.6}
{"radical": "[CH2]C(=O)C1CNCCO1", "anion": "[CH2-]C(=O)C1CNCCO1", "electron_affinity_kcal_per_mol": 44.3}